Molecules relaxed and distorted, calculated positions (Å). Atoms in the order of the SMILES, hydrogens last

## CC(=O)O[C@H]1C=CCC[C@@H]1[C@@H]1CO1

0.331 eV higher:
27
positions
C -3.143 1.713 -0.656
C -2.060 0.735 -1.002
O -2.221 -0.297 -1.602
O -0.871 1.169 -0.542
C 0.272 0.311 -0.766
C 1.428 1.206 -1.088
C 2.654 1.016 -0.599
C 3.010 -0.122 0.311
C 1.911 -1.176 0.350
C 0.536 -0.525 0.477
C -0.531 -1.557 0.699
C -1.558 -1.274 1.621
O -0.543 -2.144 2.004
H -4.088 1.364 -1.055
H -2.899 2.692 -1.062
H -3.207 1.813 0.427
H 0.033 -0.337 -1.611
H 1.220 2.036 -1.752
H 3.440 1.712 -0.866
H 3.189 0.270 1.318
H 3.953 -0.567 -0.009
H 2.061 -1.864 1.181
H 1.939 -1.768 -0.570
H 0.542 0.149 1.340
H -0.677 -2.270 -0.106
H -2.581 -1.858 1.455
H -1.719 -0.375 2.122

Relaxed:
27
positions
C -3.143 1.713 -0.656
C -2.060 0.735 -1.002
O -2.221 -0.297 -1.602
O -0.871 1.169 -0.542
C 0.272 0.311 -0.766
C 1.428 1.206 -1.088
C 2.654 1.016 -0.599
C 3.010 -0.122 0.311
C 1.911 -1.176 0.350
C 0.536 -0.525 0.477
C -0.531 -1.557 0.699
C -1.651 -1.326 1.606
O -0.543 -2.144 2.004
H -4.088 1.364 -1.055
H -2.899 2.692 -1.062
H -3.207 1.813 0.427
H 0.033 -0.337 -1.611
H 1.220 2.036 -1.752
H 3.440 1.712 -0.866
H 3.189 0.270 1.318
H 3.953 -0.567 -0.009
H 2.061 -1.864 1.181
H 1.939 -1.768 -0.570
H 0.542 0.149 1.340
H -0.677 -2.270 -0.106
H -2.581 -1.858 1.455
H -1.719 -0.375 2.122

## C#CC[C@H](C(=O)O)c1ccc(Cl)cc1

Relaxed:
23
positions
C 3.447 0.080 -0.351
C 2.488 0.794 -0.507
C 1.302 1.622 -0.706
C 0.089 0.770 -1.103
C -1.097 1.668 -1.372
O -1.280 2.746 -0.870
O -1.964 1.101 -2.230
C -0.285 -0.229 -0.028
C -0.138 -1.594 -0.250
C -0.457 -2.517 0.739
C -0.930 -2.059 1.960
Cl -1.335 -3.198 3.198
C -1.086 -0.701 2.205
C -0.763 0.208 1.208
H 4.297 -0.536 -0.203
H 1.497 2.363 -1.482
H 1.072 2.173 0.205
H 0.309 0.222 -2.019
H -2.711 1.709 -2.307
H 0.236 -1.944 -1.203
H -0.342 -3.576 0.568
H -1.459 -0.366 3.161
H -0.891 1.268 1.392

11.106 eV higher:
23
positions
C 3.331 0.062 -0.464
C 2.382 0.727 -0.467
C 1.364 1.776 -0.765
C 0.121 0.738 -1.077
C -1.169 1.614 -1.539
O -1.465 2.763 -0.829
O -1.878 0.959 -2.112
C -0.356 -0.373 -0.100
C -0.144 -1.542 -0.136
C -0.552 -2.458 0.637
C -0.968 -2.111 2.084
Cl -1.458 -3.164 3.259
C -1.198 -0.819 2.385
C -0.694 0.314 1.206
H 4.339 -0.455 -0.251
H 1.353 2.486 -1.491
H 1.013 2.102 0.164
H 0.467 0.149 -1.928
H -2.701 1.725 -2.265
H 0.197 -1.994 -1.239
H -0.290 -3.533 0.484
H -1.361 -0.336 3.075
H -1.031 1.210 1.288